## Conformers, calculated (gas phase, atoms numbered as in the SMILES, hydrogens last, ±0.4 kJ/mol)

### NC(=O)[C@H](CC1CCC1)N=O

conformer	shape	energy above the lowest (kJ/mol)
1	H12-N1-C2-O3 -179°; N1-C2-C4-C5 103°; C2-C4-C5-C6 168°; C4-C5-C6-C7 -65°; C2-C4-N10-O11 -141°	0.00
2	H12-N1-C2-O3 -169°; N1-C2-C4-C5 88°; C2-C4-C5-C6 62°; C4-C5-C6-C7 64°; C2-C4-N10-O11 -143°	0.15
3	H12-N1-C2-O3 -167°; N1-C2-C4-C5 84°; C2-C4-C5-C6 56°; C4-C5-C6-C7 -81°; C2-C4-N10-O11 -140°	2.53
4	H12-N1-C2-O3 11°; N1-C2-C4-C5 -167°; C2-C4-C5-C6 74°; C4-C5-C6-C7 170°; C2-C4-N10-O11 -81°	6.60
5	H12-N1-C2-O3 171°; N1-C2-C4-C5 -174°; C2-C4-C5-C6 171°; C4-C5-C6-C7 176°; C2-C4-N10-O11 -89°	8.61

### NC(=O)C[C@H](CCO)N=O

conformer	shape	energy above the lowest (kJ/mol)
1	H11-N1-C2-O3 -4°; N1-C2-C4-C5 166°; C2-C4-C5-C6 -85°; C4-C5-C6-C7 62°; C5-C6-C7-O8 62°; hydrogen bond O8-H···O3 1.93 Å	0.00
2	H11-N1-C2-O3 6°; N1-C2-C4-C5 -105°; C2-C4-C5-C6 -57°; C4-C5-C6-C7 -59°; C5-C6-C7-O8 63°; hydrogen bond O8-H···O3 1.92 Å	2.35
3	H11-N1-C2-O3 178°; N1-C2-C4-C5 -104°; C2-C4-C5-C6 -107°; C4-C5-C6-C7 67°; C5-C6-C7-O8 -72°; hydrogen bond O8-H···O3 1.83 Å	4.36
4	H11-N1-C2-O3 166°; N1-C2-C4-C5 69°; C2-C4-C5-C6 45°; C4-C5-C6-C7 57°; C5-C6-C7-O8 56°	5.38
5	H11-N1-C2-O3 -177°; N1-C2-C4-C5 178°; C2-C4-C5-C6 -68°; C4-C5-C6-C7 141°; C5-C6-C7-O8 -59°; hydrogen bond O8-H···O3 2.00 Å	7.71

### NC(=O)C[C@H](N=O)C(F)F

conformer	shape	energy above the lowest (kJ/mol)
1	H11-N1-C2-O3 -170°; N1-C2-C4-C5 -146°; C2-C4-C5-N6 -149°; C4-C5-N6-O7 12°; C4-C5-C8-F9 60°	0.00
2	H11-N1-C2-O3 1°; N1-C2-C4-C5 -175°; C2-C4-C5-N6 -167°; C4-C5-N6-O7 7°; C4-C5-C8-F9 -178°	3.25
3	H11-N1-C2-O3 0°; N1-C2-C4-C5 176°; C2-C4-C5-N6 69°; C4-C5-N6-O7 -143°; C4-C5-C8-F9 -36°	3.93
4	H11-N1-C2-O3 -1°; N1-C2-C4-C5 -178°; C2-C4-C5-N6 -176°; C4-C5-N6-O7 103°; C4-C5-C8-F9 168°	4.79